Computed electron affinities of radicals (gas phase, 298.15 K, from a machine-learned potential, ±0.018 eV)

radical	anion	electron affinity (eV)
OC1CC[N]1	OC1CC[N-]1	1.139
OCC1CC[N]1	OCC1CC[N-]1	1.184
OCCC1CC[N]1	OCCC1CC[N-]1	1.286
[O]CC1CCN1	[O-]CC1CCN1	2.134
[O]CCC1CCN1	[O-]CCC1CCN1	2.140
[O]C1CCN1	[O-]C1CCN1	2.162
[S]C1CCN1	[S-]C1CCN1	2.274